Computed conformers of c1ccc2cc(NC[C@H]3CCSCN[C@H]4SCN[C@H]34)ncc2c1 (gas phase, atoms numbered as in the SMILES, hydrogens last, machine-learned potential, ±0.1 kcal/mol)

| conformer | shape | relative energy (kcal/mol) |
| --- | --- | --- |
| 1 | C5-C6-N7-C8 159°; C6-N7-C8-C9 -70°; N7-C8-C9-C10 153°; hydrogen bond N7-H···N18 2.27 Å | 0.00 |
| 2 | C5-C6-N7-C8 -29°; C6-N7-C8-C9 -101°; N7-C8-C9-C10 59° | 1.32 |
| 3 | C5-C6-N7-C8 154°; C6-N7-C8-C9 -66°; N7-C8-C9-C10 172°; hydrogen bond N7-H···N18 2.27 Å | 2.25 |
| 4 | C5-C6-N7-C8 -22°; C6-N7-C8-C9 -88°; N7-C8-C9-C10 -55° | 3.65 |